**Bond strengths, calculated (gas phase, 298.15 K, some bonds left out, ±0.02 eV)**

C=Cc1cccc(-c2ccc([N+](=O)[O-])cc2)c1:

bond,radicals formed,bond dissociation enthalpy (eV)
C-C,[CH]=C (vinyl radical) + O=[N+]([O-])c1ccc(-c2c[c]ccc2)cc1,5.035
C-C,C=Cc1c[c]ccc1 + O=[N+]([O-])c1cc[c]cc1,5.155
C-H,[CH]=Cc1cccc(-c2ccc([N+](=O)[O-])cc2)c1 + [H] (hydrogen atom),4.860
C-H,C=[C]c1cccc(-c2ccc([N+](=O)[O-])cc2)c1 + [H] (hydrogen atom),4.484
C-H,C=Cc1[c]ccc(-c2ccc([N+](=O)[O-])cc2)c1 + [H] (hydrogen atom),4.883
C-H,C=Cc1c[c]cc(-c2ccc([N+](=O)[O-])cc2)c1 + [H] (hydrogen atom),4.894
C-H,C=Cc1cc[c]c(-c2ccc([N+](=O)[O-])cc2)c1 + [H] (hydrogen atom),4.900
C-H,C=Cc1cccc(-c2[c]cc([N+](=O)[O-])cc2)c1 + [H] (hydrogen atom),4.910
C-H,C=Cc1cccc(-c2c[c]c([N+](=O)[O-])cc2)c1 + [H] (hydrogen atom),5.006
C-H,C=Cc1[c]c(-c2ccc([N+](=O)[O-])cc2)ccc1 + [H] (hydrogen atom),4.863
C-N,C=Cc1cccc(-c2cc[c]cc2)c1 + O=[N+][O-],3.214

OB(O)C1CCC1 (dihydroxyborylcyclobutane):

bond,radicals formed,bond dissociation enthalpy (eV)
B-O,[OH] (hydroxyl radical) + O[B]C1CCC1,6.433
C-B,O[B]O + [CH]1CCC1,4.389
C-H,OB(O)[C]1CCC1 + [H] (hydrogen atom),3.961
C-H,OB(O)C1[CH]CC1 + [H] (hydrogen atom),4.275
C-H,OB(O)C1C[CH]C1 + [H] (hydrogen atom),4.300